**Computed bond lengths and angles (gas phase, atoms numbered as in the SMILES, hydrogens last)**

**O=C(Nc1ccccc1)[C@]1(Cl)NCCC[C@H]2CCS[C@@H]21**

bond	length (Å)
O1=C2	1.220
C2-N3	1.346
N3-C4	1.405
C4:C5	1.398
C5:C6	1.386
C6:C7	1.392
C7:C8	1.389
C8:C9	1.392
C2-C10	1.556
C10-Cl11	1.897
C10-N12	1.382
N12-C13	1.446
C13-C14	1.529
C14-C15	1.525
C15-C16	1.527
C16-C17	1.527
C17-C18	1.518
C18-S19	1.812
S19-C20	1.829
C9:C4	1.395
C20-C10	1.539
C20-C16	1.546

angle	value (degrees)
O1-C2-N3	125.2
O1-C2-C10	119.6
N3-C2-C10	115.3
C2-N3-C4	128.5
N3-C4-C5	116.2
N3-C4-C9	123.9
C5-C4-C9	119.9
C4-C5-C6	120.3
C5-C6-C7	120.2
C6-C7-C8	119.3
C7-C8-C9	121.3
C8-C9-C4	119.0
C2-C10-Cl11	105.6
C2-C10-N12	107.1

**O=C(Nc1ccccc1)[C@]1(Cl)NCCC[C@@H]2CCS[C@@H]21**

bond	length (Å)
O1=C2	1.215
C2-N3	1.350
N3-C4	1.403
C4:C5	1.397
C5:C6	1.386
C6:C7	1.391
C7:C8	1.389
C8:C9	1.392
C2-C10	1.558
C10-Cl11	1.802
C10-N12	1.449
N12-C13	1.466
C13-C14	1.531
C14-C15	1.524
C15-C16	1.532
C16-C17	1.529
C17-C18	1.526
C18-S19	1.823
S19-C20	1.839
C9:C4	1.395
C20-C10	1.531
C20-C16	1.533

angle	value (degrees)
O1-C2-N3	126.9
O1-C2-C10	120.5
N3-C2-C10	112.6
C2-N3-C4	128.5
N3-C4-C5	116.9
N3-C4-C9	123.2
C5-C4-C9	119.9
C4-C5-C6	120.3
C5-C6-C7	120.1
C6-C7-C8	119.3
C7-C8-C9	121.3
C8-C9-C4	119.1
C2-C10-Cl11	103.0
C2-C10-N12	110.9

**O=C(Nc1ccccc1)[C@]12CC[C@@]13COCO[C@H]3C2**

bond	length (Å)
O1=C2	1.217
C2-N3	1.370
N3-C4	1.406
C4:C5	1.395
C5:C6	1.392
C6:C7	1.389
C7:C8	1.391
C8:C9	1.386
C2-C10	1.539
C10-C11	1.587
C11-C12	1.586
C12-C13	1.567
C13-C14	1.553
C14-O15	1.419
O15-C16	1.393
C16-O17	1.402
O17-C18	1.397
C18-C19	1.604
C9:C4	1.397
C13-C10	1.500
C19-C10	1.576
C18-C13	1.568

angle	value (degrees)
O1-C2-N3	123.6
O1-C2-C10	126.8
N3-C2-C10	109.6
C2-N3-C4	129.2
N3-C4-C5	123.4
N3-C4-C9	116.9
C5-C4-C9	119.7
C4-C5-C6	119.1
C5-C6-C7	121.4
C6-C7-C8	119.2
C7-C8-C9	120.2
C8-C9-C4	120.5
C2-C10-C11	103.8
C2-C10-C13	114.8